Calculated geometry (isolated molecules, Å, at the energy minimum):

25
C13H11Br
H 3.50 0.36 2.46
H 2.15 0.83 0.45
H 1.20 -0.26 -1.38
C 0.60 -1.11 3.41
C -0.16 -0.85 2.27
Br -4.31 1.22 -0.91
C 1.72 0.27 1.27
C 0.16 0.03 -1.29
H -2.51 0.85 -3.20
H -1.18 -1.20 2.22
C 0.06 0.14 -3.80
H 1.13 0.33 -3.76
C -1.92 0.64 -2.32
C -0.57 0.28 -2.44
C -1.76 0.47 0.09
H 0.17 -1.65 4.23
C -0.41 0.12 -0.02
H -0.09 -0.87 -4.19
C -2.49 0.72 -1.06
H -2.22 0.57 1.06
C 0.39 -0.16 1.19
H 2.51 -0.88 4.36
C 2.48 0.01 2.41
H -0.39 0.84 -4.51
C 1.92 -0.68 3.48
SMILES: Cc1cc(Br)cc(-c2ccccc2)c1

29
C13H12N2O2
H 3.52 -3.19 -0.82
N -1.95 -0.87 -1.60
C -0.01 1.03 -0.04
N 2.05 -1.86 -0.30
H -0.80 2.91 0.60
H -1.80 -1.05 -0.62
C -0.50 1.92 0.91
C 0.95 -1.19 -0.69
C -0.89 -0.76 -2.45
O -1.00 -0.31 -3.57
C 2.65 -2.66 -1.18
H 2.78 -3.44 -3.18
H -2.79 -0.39 -1.87
H 0.69 -2.23 -3.89
H -1.80 4.07 3.83
H -0.20 -0.03 3.66
C 2.23 -2.81 -2.50
C -0.14 0.25 2.62
C -1.46 3.61 2.90
H -2.29 3.58 2.19
C 0.40 -1.35 -1.97
C -0.57 1.53 2.25
H 0.06 1.35 -1.07
H 0.70 -1.60 1.95
C 0.41 -0.25 0.32
O -1.03 2.31 3.25
H -0.65 4.20 2.48
C 0.35 -0.62 1.67
C 1.08 -2.14 -2.89
SMILES: COc1ccc(-c2ncccc2C(N)=O)cc1

26
C7H13F3N2O
H -0.19 -0.07 2.46
C 1.50 0.32 -2.68
H -2.77 0.59 1.62
N -3.14 -0.57 -0.16
F 2.77 -0.10 -2.80
H 2.94 0.40 0.46
F 1.37 1.40 -3.43
N -0.22 0.68 1.78
C -0.94 0.22 0.60
F 0.74 -0.65 -3.19
H -2.26 -1.10 1.65
H 1.07 1.98 0.83
H -0.16 -1.78 0.48
C -2.34 -0.21 1.01
O 1.18 0.63 -1.42
H -3.36 0.27 -0.69
H 2.11 -0.83 1.42
C -0.21 -0.89 -0.15
C 1.22 -0.48 -0.48
C 1.95 0.02 0.75
H -1.03 1.08 -0.07
C 1.14 1.10 1.47
H 1.64 1.40 2.39
H -4.02 -0.97 0.12
H -0.74 -1.16 -1.06
H 1.76 -1.30 -0.94
SMILES: NC[C@@H]1C[C@@H](OC(F)(F)F)CCN1

26
C7H13F3N2O
H 2.20 1.64 -1.19
H -1.21 2.31 -0.41
C 0.35 1.05 -0.27
H 1.67 -0.66 -0.34
H 1.43 3.63 -0.18
C 0.62 -0.43 -0.49
C 1.14 1.91 -1.25
N -1.06 1.31 -0.45
H 0.10 -1.07 1.50
H -2.05 -1.18 -0.64
H -1.60 0.88 1.57
F 1.94 -2.85 1.08
H -2.27 -1.45 1.09
F 0.22 -3.37 2.25
H 0.35 -0.70 -1.51
F 0.77 -4.59 0.56
C -1.87 0.61 0.53
H 1.17 3.90 -1.76
H 0.68 1.31 0.75
O -0.09 -2.66 0.17
H 0.78 1.69 -2.25
C -0.23 -1.24 0.47
N 0.88 3.33 -0.97
C 0.69 -3.35 1.00
H -2.92 0.88 0.39
C -1.70 -0.89 0.35
SMILES: NC[C@@H]1C[C@H](OC(F)(F)F)CCN1

38
C11H20ClN3O2S
H -1.77 1.23 -0.35
H -0.46 -1.99 -0.34
H -0.03 2.19 -1.17
H 0.41 -3.47 1.21
H 0.35 1.92 -3.70
N -2.64 -0.92 2.33
H -1.56 0.40 -3.96
N -0.62 -1.77 0.64
H 2.45 -2.22 2.08
C -1.44 -0.09 2.19
C 0.60 0.39 0.72
H -2.40 -1.89 2.16
C 0.38 -2.42 1.48
C 1.75 -1.77 1.37
C 0.72 1.55 -1.62
H -1.85 1.61 -2.72
O 3.00 2.10 -1.90
H 1.33 -0.13 2.69
C 1.16 0.41 -0.71
Cl 0.46 2.10 1.31
O 1.53 3.67 -2.09
S -1.76 -0.62 -1.88
H 2.25 0.46 -0.65
H 0.83 0.26 -3.35
H -3.02 -0.84 3.26
C 1.62 -0.28 1.65
H -1.74 0.95 2.26
H 0.04 -2.37 2.52
C 0.23 1.09 -3.00
H -2.79 -0.11 0.16
H -0.70 -0.26 2.98
H 2.58 0.23 1.52
C -0.79 -0.33 0.81
N 1.86 2.52 -1.87
C -1.81 0.15 -0.23
H 0.92 -0.54 -1.18
H 2.16 -1.94 0.37
C -1.25 0.73 -2.97
SMILES: NC[C@@]12CSCC[C@H]([N+](=O)[O-])C[C@]1(Cl)CCCN2

28
C12H10N3O2P
H -1.19 -0.97 -2.70
H 3.81 -0.52 -1.19
C 1.15 0.57 -0.75
P 2.63 1.62 -0.90
N -4.29 -1.21 2.66
H -2.62 2.92 1.68
H 0.87 0.45 -2.89
C 3.75 0.42 -1.73
C -3.10 -1.69 0.87
C -3.43 -0.67 1.71
N -0.54 -0.53 0.57
O -2.75 -2.49 -1.31
H 3.39 0.50 1.17
C -1.13 -0.92 -0.56
C -2.84 1.88 1.69
H 3.40 0.23 -2.74
H 4.75 0.86 -1.80
C 0.49 0.16 -1.92
H 1.03 0.47 1.40
O -3.73 -2.79 1.27
C 0.58 0.18 0.47
H 4.31 1.97 0.78
N -4.47 -2.43 2.43
C 3.32 1.53 0.80
C -0.66 -0.61 -1.83
C -3.09 0.71 1.70
C -2.35 -1.76 -0.42
H 2.71 2.12 1.49
SMILES: C#Cc1nnoc1C(=O)c1ccc(P(C)C)cn1